## Computed conformers of CCOc1cc(C(=O)OC/C=N/O)cc(Cl)c1C/C=N/O (gas phase, atoms numbered as in the SMILES, hydrogens last, ±0.4 kJ/mol)

| conformer | shape | relative energy (kJ/mol) |
| --- | --- | --- |
| 1 | C1-C2-O3-C4 -177°; C2-O3-C4-C5 -3°; C5-C6-C7-O8 -1°; C6-C7-O9-C10 -179°; C7-O9-C10-C11 -78° | 0.0 |
| 2 | C1-C2-O3-C4 177°; C2-O3-C4-C5 4°; C5-C6-C7-O8 -178°; C6-C7-O9-C10 -179°; C7-O9-C10-C11 -175° | 3.2 |
| 3 | C1-C2-O3-C4 -78°; C2-O3-C4-C5 -3°; C5-C6-C7-O8 -2°; C6-C7-O9-C10 -179°; C7-O9-C10-C11 -78° | 3.9 |
| 4 | C1-C2-O3-C4 78°; C2-O3-C4-C5 3°; C5-C6-C7-O8 2°; C6-C7-O9-C10 -179°; C7-O9-C10-C11 -76° | 3.9 |
| 5 | C1-C2-O3-C4 177°; C2-O3-C4-C5 4°; C5-C6-C7-O8 2°; C6-C7-O9-C10 -177°; C7-O9-C10-C11 87° | 5.7 |